Computed reaction enthalpies from bond strengths (gas phase, 298.15 K, bond dissociation enthalpies in kcal/mol, from a machine-learned potential, ±0.6 kcal/mol)

C=CCC(OC(C)=O)C1CO1 + F -> CC(=O)F + C=CCC(O)C1CO1; broken C-O in C=CCC(OC(C)=O)C1CO1 100.7, F-H in F 136.3; formed C-F in CC(=O)F 121.7, O-H in C=CCC(O)C1CO1 108.1; ΔH 237.0 - 229.8 = 7.2 kcal/mol

CCc1ccnc(NC(C)=O)c1 + CCl -> CC(=O)Nc1cc(C(C)C)ccn1 + Cl; broken C-H in CCc1ccnc(NC(C)=O)c1 88.1, C-Cl in CCl 83.6; formed C-C in CC(=O)Nc1cc(C(C)C)ccn1 77.4, H-Cl in Cl 103.0; ΔH 171.7 - 180.4 = -8.7 kcal/mol

O=C(O)CCc1cccc(-c2ccco2)c1 + C -> Cc1cccc(-c2ccco2)c1 + CCC(=O)O; broken C-C in O=C(O)CCc1cccc(-c2ccco2)c1 103.2, C-H in C 104.7; formed C-C in Cc1cccc(-c2ccco2)c1 103.3, C-H in CCC(=O)O 101.9; ΔH 207.9 - 205.2 = 2.7 kcal/mol

CN(C)c1ccc(C=O)nc1 + CCl -> CC(=O)c1ccc(N(C)C)cn1 + Cl; broken C-H in CN(C)c1ccc(C=O)nc1 92.9, C-Cl in CCl 83.6; formed C-C in CC(=O)c1ccc(N(C)C)cn1 87.7, H-Cl in Cl 103.0; ΔH 176.5 - 190.7 = -14.2 kcal/mol